## Enthalpies of isomers of C9H17NO4S (calculated, gas phase, 298.15 K, ±0.011 eV)

| isomer | enthalpy above the lowest of these (eV) |
| --- | --- |
| CS(=O)(=O)[C@H]1CC[C@H](C(N)=O)[C@H](CO)C1 | 0.064 |
| CS(=O)(=O)[C@H]1CC[C@@H](C(N)=O)[C@H](CO)C1 | 0.022 |
| CS(=O)(=O)[C@H]1CC[C@@H](C(N)=O)[C@@H](CO)C1 | 0.012 |
| CS(=O)(=O)[C@H]1CC[C@H](C(N)=O)[C@@H](CO)C1 | 0.000 |